Computed enthalpies of isomers (gas phase, 298.15 K, machine-learned potential, ±0.9 kJ/mol):

C9H18OS

isomer                    relative enthalpy (kJ/mol)
COC[C@H]1CC[C@@H](SC)CC1  3
COC[C@H]1CC[C@H](SC)CC1   0

C8H13O2P

isomer                  relative enthalpy (kJ/mol)
C=CCC(=O)/C=C(/O)P(C)C  43
C=CCC(=O)/C=C(\O)P(C)C  0

C10H9Br

isomer                relative enthalpy (kJ/mol)
C=Cc1cccc(/C=C\Br)c1  4
C=Cc1cccc(/C=C/Br)c1  0

C7H7F3O5

isomer                                 relative enthalpy (kJ/mol)
O=C(O)C[C@@H]1COC(=O)[C@@H]1OC(F)(F)F  1
O=C(O)C[C@@H]1COC(=O)[C@H]1OC(F)(F)F   0

C16H17N

isomer                      relative enthalpy (kJ/mol)
NC/C=C\c1cccc(Cc2ccccc2)c1  7
NC/C=C/c1cccc(Cc2ccccc2)c1  0

C14H24S

isomer                                    relative enthalpy (kJ/mol)
C=C[C@@H]1CC[C@@H]2SCCCC[C@@H]2[C@@H]1CC  5
C=C[C@@H]1CC[C@@H]2SCCCC[C@H]2[C@@H]1CC   2
C=C[C@@H]1CC[C@@H]2SCCCC[C@H]2[C@H]1CC    2
C=C[C@@H]1CC[C@@H]2SCCCC[C@@H]2[C@H]1CC   0

C10H21NO2S

isomer                                   relative enthalpy (kJ/mol)
CO[C@H]1C[C@@H](C(C)(C)CNO)[C@@H](S)C1   11
CO[C@@H]1C[C@@H](C(C)(C)CNO)[C@@H](S)C1  9
CO[C@@H]1C[C@@H](S)[C@H](C(C)(C)CNO)C1   3
CO[C@@H]1C[C@H](S)[C@@H](C(C)(C)CNO)C1   0

C7H8FN

isomer             relative enthalpy (kJ/mol)
N#C/C=C(\CF)C1CC1  2
N#C/C=C(/CF)C1CC1  0